Relaxed molecules: computed positions (bohr); atoms in the order of the SMILES, hydrogens last

# O=C(O)[C@H](CB(O)O)c1ccco1

Double bond: O1=C2
Aromatic bonds: C9:C10, C9:O13, C10:C11, C11:C12, C12:O13

O1: at (2.539, 3.820, -0.912)
C2: at (1.272, 2.775, 0.662)
O3: at (0.305, 3.981, 2.675)
C4: at (0.630, -0.019, 0.640)
C5: at (1.637, -1.216, -1.792)
B6: at (4.582, -0.864, -2.089)
O7: at (5.790, -0.507, -4.340)
O8: at (6.029, -1.091, 0.031)
C9: at (-2.123, -0.436, 1.036)
C10: at (-3.487, -1.613, 2.856)
C11: at (-6.085, -1.377, 2.133)
C12: at (-6.091, -0.071, -0.064)
O13: at (-3.689, 0.519, -0.773)
H14: at (0.837, 5.720, 2.540)
H15: at (1.603, -0.832, 2.268)
H16: at (1.208, -3.237, -1.733)
H17: at (0.612, -0.439, -3.402)
H18: at (4.655, -0.229, -5.719)
H19: at (7.790, -0.851, -0.335)
H20: at (-2.734, -2.522, 4.513)
H21: at (-7.717, -2.079, 3.120)
H22: at (-7.563, 0.558, -1.313)

# C#CC[C@H]1COC(=O)[C@@H]1S

Double bond: C7=O8
Triple bond: C1#C2

C1: at (-4.027, 4.009, 0.631)
C2: at (-3.113, 2.487, -0.796)
C3: at (-1.949, 0.619, -2.467)
C4: at (0.466, -0.519, -1.367)
C5: at (2.553, 1.399, -0.839)
O6: at (4.134, 0.254, 1.051)
C7: at (2.852, -1.579, 2.285)
O8: at (3.754, -2.802, 3.955)
C9: at (0.188, -1.738, 1.223)
S10: at (-1.025, -4.920, 1.141)
H11: at (-4.857, 5.354, 1.864)
H12: at (-3.300, -0.893, -2.841)
H13: at (-1.526, 1.499, -4.283)
H14: at (1.177, -1.942, -2.681)
H15: at (1.789, 3.158, -0.083)
H16: at (3.730, 1.798, -2.472)
H17: at (-1.008, -0.550, 2.420)
H18: at (0.162, -5.638, 3.259)

# C[S@](=O)CCc1ccc(C#N)cc1

Double bond: S2=O3
Triple bond: C10#N11
Aromatic bonds: C6:C7, C6:C13, C7:C8, C8:C9, C9:C12, C12:C13

C1: at (2.573, -5.824, 3.460)
S2: at (1.030, -2.851, 2.944)
O3: at (-0.998, -2.632, 4.872)
C4: at (-0.536, -3.761, 0.037)
C5: at (-2.570, -1.819, -0.615)
C6: at (-1.508, 0.782, -1.047)
C7: at (-1.442, 2.541, 0.917)
C8: at (-0.392, 4.916, 0.551)
C9: at (0.610, 5.554, -1.801)
C10: at (1.701, 8.004, -2.191)
N11: at (2.589, 9.980, -2.510)
C12: at (0.550, 3.814, -3.783)
C13: at (-0.505, 1.448, -3.394)
H14: at (3.863, -6.205, 1.900)
H15: at (1.146, -7.295, 3.626)
H16: at (3.626, -5.657, 5.215)
H17: at (0.915, -3.878, -1.427)
H18: at (-1.376, -5.620, 0.342)
H19: at (-3.557, -2.465, -2.304)
H20: at (-3.933, -1.773, 0.928)
H21: at (-2.197, 2.028, 2.746)
H22: at (-0.342, 6.274, 2.076)
H23: at (1.318, 4.330, -5.603)
H24: at (-0.563, 0.105, -4.936)

# C=C[N+](=O)[O-]

Double bonds: C1=C2, N3=O4

C1: at (1.780, 0.326, 1.446)
C2: at (-0.592, 0.430, 0.658)
N3: at (-1.296, -0.595, -1.805)
O4: at (-3.531, -0.395, -2.370)
O5: at (0.333, -1.563, -3.120)
H6: at (3.222, -0.516, 0.278)
H7: at (2.273, 1.093, 3.269)
H8: at (-2.187, 1.218, 1.642)

# CS[C@H](F)CCl

C1: at (-0.186, 4.020, -0.925)
S2: at (0.148, 1.794, 1.630)
C3: at (-0.092, -1.059, -0.185)
F4: at (-2.479, -1.299, -1.223)
C5: at (0.424, -3.280, 1.527)
Cl6: at (0.497, -6.144, -0.225)
H7: at (-0.041, 5.894, -0.098)
H8: at (1.320, 3.771, -2.302)
H9: at (-2.019, 3.810, -1.820)
H10: at (1.238, -0.999, -1.756)
H11: at (-1.058, -3.446, 2.938)
H12: at (2.248, -3.059, 2.440)

# CCC(CC(N)=O)(OC)OC

Double bond: C5=O7

C1: at (4.121, -0.249, -2.247)
C2: at (1.364, 0.570, -2.269)
C3: at (-0.142, -0.435, -0.030)
C4: at (0.946, 0.391, 2.512)
C5: at (1.381, 3.205, 2.841)
N6: at (-0.591, 4.725, 2.184)
O7: at (3.332, 4.026, 3.736)
O8: at (-2.642, 0.486, -0.427)
C9: at (-4.487, -0.380, 1.323)
O10: at (-0.140, -3.091, 0.111)
C11: at (-0.975, -4.360, -2.096)
H12: at (5.046, 0.322, -3.995)
H13: at (4.287, -2.292, -2.069)
H14: at (5.148, 0.616, -0.686)
H15: at (1.226, 2.626, -2.249)
H16: at (0.423, -0.052, -3.993)
H17: at (2.755, -0.536, 2.787)
H18: at (-0.303, -0.267, 4.013)
H19: at (-0.263, 6.594, 2.206)
H20: at (-1.933, 4.028, 1.031)
H21: at (-4.289, 0.546, 3.156)
H22: at (-6.309, 0.115, 0.518)
H23: at (-4.372, -2.416, 1.581)
H24: at (-2.710, -3.527, -2.833)
H25: at (-1.332, -6.302, -1.536)
H26: at (0.467, -4.342, -3.570)